**Tautomers (computed, gas phase, 298.15 K, machine-learned potential, ±0.4 kcal/mol)**

tautomer A,tautomer B,ΔH (A to B) (kcal/mol),ΔG (A to B) (kcal/mol)
O=C(CO)OP(=O)(O)O,O=P(O)(O)OC(O)=CO,21.9,22.5
O=C(CO)OP(=O)(O)O,O=CC(O)OP(=O)(O)O,10.4,11.9
O=C(COC(F)(F)F)OP(=O)(O)O,O=P(O)(O)OC(O)=COC(F)(F)F,22.0,21.4
O=C(C[SiH3])OP(=O)(O)O,O=P(O)(O)OC(O)=C[SiH3],20.2,20.4